## Conformers (calculated, gas phase, atoms numbered as in the SMILES, hydrogens last, ±0.4 kJ/mol)

### Nc1ccc(CC(=O)O/N=C\[C@H]2CO2)cc1

conformer: shape, ΔE (kJ/mol)
- 1: H17-N1-C2-C3 -27°; C4-C5-C6-C7 -123°; C5-C6-C7-O8 -103°; C6-C7-O9-N10 6°; C7-O9-N10-C11 -173°, 0.0
- 2: H17-N1-C2-C3 156°; C4-C5-C6-C7 -62°; C5-C6-C7-O8 100°; C6-C7-O9-N10 -6°; C7-O9-N10-C11 171°, 0.1
- 3: H17-N1-C2-C3 27°; C4-C5-C6-C7 117°; C5-C6-C7-O8 99°; C6-C7-O9-N10 -5°; C7-O9-N10-C11 175°, 0.4
- 4: H17-N1-C2-C3 156°; C4-C5-C6-C7 69°; C5-C6-C7-O8 -122°; C6-C7-O9-N10 179°; C7-O9-N10-C11 158°, 1.0
- 5: H17-N1-C2-C3 -28°; C4-C5-C6-C7 -89°; C5-C6-C7-O8 -162°; C6-C7-O9-N10 176°; C7-O9-N10-C11 169°, 1.3

### Nc1ccc(CC(=O)O/N=C\CF)cc1

- 1: H16-N1-C2-C3 156°; C4-C5-C6-C7 59°; C5-C6-C7-O8 -101°; C6-C7-O9-N10 7°; C7-O9-N10-C11 -173°, 0.0
- 2: H16-N1-C2-C3 157°; C4-C5-C6-C7 -119°; C5-C6-C7-O8 -101°; C6-C7-O9-N10 6°; C7-O9-N10-C11 -174°, 0.1
- 3: H16-N1-C2-C3 -27°; C4-C5-C6-C7 -116°; C5-C6-C7-O8 -99°; C6-C7-O9-N10 5°; C7-O9-N10-C11 -176°, 0.1
- 4: H16-N1-C2-C3 156°; C4-C5-C6-C7 -64°; C5-C6-C7-O8 99°; C6-C7-O9-N10 -7°; C7-O9-N10-C11 174°, 0.2
- 5: H16-N1-C2-C3 -27°; C4-C5-C6-C7 -98°; C5-C6-C7-O8 -133°; C6-C7-O9-N10 177°; C7-O9-N10-C11 166°, 1.0

### Nc1ccc(CC(=O)O/N=C/F)cc1

- 1: H15-N1-C2-C3 157°; C4-C5-C6-C7 -73°; C5-C6-C7-O8 90°; C6-C7-O9-N10 174°; C7-O9-N10-C11 175°, 0.0
- 2: H15-N1-C2-C3 -28°; C4-C5-C6-C7 -122°; C5-C6-C7-O8 -102°; C6-C7-O9-N10 5°; C7-O9-N10-C11 -170°, 0.0
- 3: H15-N1-C2-C3 -27°; C4-C5-C6-C7 -64°; C5-C6-C7-O8 100°; C6-C7-O9-N10 -6°; C7-O9-N10-C11 169°, 0.0
- 4: H15-N1-C2-C3 -157°; C4-C5-C6-C7 64°; C5-C6-C7-O8 -100°; C6-C7-O9-N10 5°; C7-O9-N10-C11 -172°, 0.1

### Nc1ccc(CC(=O)O/N=C\F)cc1

- 1: H15-N1-C2-C3 27°; C4-C5-C6-C7 -101°; C5-C6-C7-O8 -94°; C6-C7-O9-N10 -175°; C7-O9-N10-C11 -179°, 0.0
- 2: H15-N1-C2-C3 156°; C4-C5-C6-C7 -104°; C5-C6-C7-O8 -90°; C6-C7-O9-N10 -176°; C7-O9-N10-C11 179°, 0.1
- 3: H15-N1-C2-C3 156°; C4-C5-C6-C7 76°; C5-C6-C7-O8 -92°; C6-C7-O9-N10 -176°; C7-O9-N10-C11 178°, 0.3
- 4: H15-N1-C2-C3 -26°; C4-C5-C6-C7 -106°; C5-C6-C7-O8 -93°; C6-C7-O9-N10 -175°; C7-O9-N10-C11 -179°, 0.3

### O=C(CB(O)O)O/N=C\CCl

- 1: O1-C2-C3-B4 30°; C2-C3-B4-O5 -19°; C3-B4-O5-H14 2°; C3-B4-O6-H15 178°; O1-C2-O7-N8 0°; hydrogen bond O5-H···O1 1.94 Å, 0.0
- 2: O1-C2-C3-B4 35°; C2-C3-B4-O5 -22°; C3-B4-O5-H14 2°; C3-B4-O6-H15 178°; O1-C2-O7-N8 1°; hydrogen bond O5-H···O1 1.96 Å, 0.0
- 3: O1-C2-C3-B4 115°; C2-C3-B4-O5 30°; C3-B4-O5-H14 -1°; C3-B4-O6-H15 -178°; O1-C2-O7-N8 -5°, 13.6
- 4: O1-C2-C3-B4 -119°; C2-C3-B4-O5 31°; C3-B4-O5-H14 178°; C3-B4-O6-H15 -177°; O1-C2-O7-N8 176°, 21.4

### O=C(CB(O)O)O/N=C/Oc1ccccc1

- 1: O1-C2-C3-B4 -102°; C2-C3-B4-O5 -66°; C3-B4-O5-H19 0°; C3-B4-O6-H20 179°; O1-C2-O7-N8 175°; hydrogen bond O5-H···N8 1.98 Å, 0.0
- 2: O1-C2-C3-B4 -113°; C2-C3-B4-O5 147°; C3-B4-O5-H19 178°; C3-B4-O6-H20 1°; O1-C2-O7-N8 11°, 6.6
- 3: O1-C2-C3-B4 -91°; C2-C3-B4-O5 169°; C3-B4-O5-H19 179°; C3-B4-O6-H20 179°; O1-C2-O7-N8 -5°, 26.0